Bonds broken and formed, calculated (gas phase, 298.15 K, bond dissociation enthalpies in kcal/mol, ±0.5 kcal/mol)

C=CC(OC#N)C(F)(F)F + [H][H] → C=C + N#COCC(F)(F)F
Broken: C-C in C=CC(OC#N)C(F)(F)F 103.1, H-H in [H][H] 104.1
Formed: C-H in C=C 110.5, C-H in N#COCC(F)(F)F 102.0
ΔH = 207.2 - 212.5 = -5.3 kcal/mol